Torsional profiles (computed, isolated molecules, the rest relaxed at each angle, atoms numbered as in the SMILES, hydrogens last, machine-learned potential, ±0.004 eV)

**N/C=C/[N+](=O)[O-]**

C2-C3-N4-O5 angle (degrees): relative energy (eV)
-150: 0.065
-120: 0.246
-90: 0.402
-60: 0.247
-30: 0.066
0: 0.000
30: 0.066
60: 0.247
90: 0.402
120: 0.246
150: 0.065
180: 0.000

**FCO[SiH3]**

F1-C2-O3-Si4 angle (degrees): relative energy (eV)
-150: 0.090
-120: 0.069
-90: 0.023
-60: 0.000
-30: 0.022
0: 0.041
30: 0.022
60: 0.000
90: 0.023
120: 0.069
150: 0.090
180: 0.099